**Bond dissociation enthalpies of C=C(Cl)c1ccccc1C#CC1CC1 (calculated, isolated molecules, 298.15 K, machine-learned potential, ±2 kJ/mol)**

bond,radicals formed,bond dissociation enthalpy (kJ/mol)
C-Cl,C=[C]c1ccccc1C#CC1CC1 + [Cl],356
C-C,C=[C]Cl + C(#CC1CC1)c1[c]cccc1,476
C-C,C=C(Cl)c1[c]cccc1 + [C]#CC1CC1,569
C-C,[C]#Cc1ccccc1C(=C)Cl + [CH]1CC1,555
C-H,[CH]=C(Cl)c1ccccc1C#CC1CC1 + [H],463
C-H,C=C(Cl)c1[c]cccc1C#CC1CC1 + [H],474
C-H,C=C(Cl)c1c[c]ccc1C#CC1CC1 + [H],473
C-H,C=C(Cl)c1cc[c]cc1C#CC1CC1 + [H],473
C-H,C=C(Cl)c1ccc[c]c1C#CC1CC1 + [H],476
C-H,C=C(Cl)c1ccccc1C#C[C]1CC1 + [H],403
C-H,C=C(Cl)c1ccccc1C#CC1[CH]C1 + [H],456